Calculated reaction enthalpies from bond strengths (isolated molecules, 298.15 K, bond dissociation enthalpies in kJ/mol, ±2 kJ/mol):

COS(=O)(=O)OCCC#N + hydrogen bromide, Br → bromomethane, CBr + N#CCCOS(=O)(=O)O
Broken: C-O in COS(=O)(=O)OCCC#N 376.9, Br-H in hydrogen bromide, Br 364.7
Formed: C-Br in bromomethane, CBr 293.5, O-H in N#CCCOS(=O)(=O)O 465.0
ΔH = 741.6 - 758.5 = -16.9 kJ/mol